**Isomers of C5H10N2O2 (computed, isolated molecules, 298.15 K, machine-learned potential, ±0.19 kcal/mol)**

isomer: ΔH relative to the lowest isomer listed (kcal/mol)
- NC/C=N\CCC(=O)O: 3.4
- NC/C=N/CCC(=O)O: 0.0